## Proton affinities, computed (gas phase, 298.15 K, machine-learned potential, ±0.02 eV)

### CS(=O)(=O)N1CCN(C(N)=O)CC1

ion formed,atom,proton affinity (eV)
CS(=O)(=O)N1CCN(C(N)=[OH+])CC1,O,9.585

### O=C(CC(=O)c1ccccc1)Oc1ccccc1

ion formed,atom,proton affinity (eV)
O=C(CC(=[OH+])c1ccccc1)Oc1ccccc1,O,9.354

### Nc1ccc(C(N)CCO)cc1

ion formed,atom,proton affinity (eV)
Nc1ccc(C([NH3+])CCO)cc1,N,10.183
NC(CCO)c1ccc([NH3+])cc1,N,9.232

### COC(=O)OCC(=O)O

ion formed,atom,proton affinity (eV)
COC(=[OH+])OCC(=O)O,O,8.583
COC(=O)[OH+]CC(=O)O,O,7.729
C[OH+]C(=O)OCC(=O)O,O,7.632

### CC(C)(C)COP(=O)(O)OP(=O)(O)O

ion formed,atom,proton affinity (eV)
CC(C)(C)COP(O)(=[OH+])OP(=O)(O)O,O,9.013
CC(C)(C)COP(=O)(O)OP(O)(O)=[OH+],O,8.887
CC(C)(C)COP(=O)(O)[OH+]P(=O)(O)O,O,7.370

### Cc1nnc(Cl)n1C

ion formed,atom,proton affinity (eV)
Cc1[nH+]nc(Cl)n1C,N,9.746
Cc1n[nH+]c(Cl)n1C,N,9.692

### CN(C)C(=C=O)Cc1ccc(Cl)cc1

ion formed,atom,proton affinity (eV)
C[NH+](C)C(=C=O)Cc1ccc(Cl)cc1,N,9.657
CN(C)C(=C=[OH+])Cc1ccc(Cl)cc1,O,8.352

### O=C(O)c1ccc2ccc(F)cc2n1

ion formed,atom,proton affinity (eV)
O=C(O)c1ccc2ccc(F)cc2[nH+]1,N,9.575
OC(=[OH+])c1ccc2ccc(F)cc2n1,O,8.798

### CCOc1cn[nH]n1

ion formed,atom,proton affinity (eV)
CCOc1cn[nH][nH+]1,N,8.888
CCOc1c[nH+][nH]n1,N,8.804
CC[OH+]c1cn[nH]n1,O,7.838

### CS(=O)(=O)Cc1ccncc1

ion formed,atom,proton affinity (eV)
CS(=O)(=O)Cc1cc[nH+]cc1,N,9.711
CS(=O)(=[OH+])Cc1ccncc1,O,8.333